## Calculated geometry (isolated molecules, Å, at the energy minimum)

17
C7H5N3O2
O 1.6258 1.8033 -1.4940
H -2.3538 -0.6943 2.1086
C -1.0493 -0.7866 0.4023
H -1.4814 -1.6944 0.0047
C 0.0900 -2.0894 -1.8264
H 1.6391 -0.7215 -1.5701
N -0.2960 -3.1623 -2.0147
O 2.5222 2.1034 0.4631
N 0.0915 1.5086 1.4647
N 1.6515 1.6887 -0.2723
C 0.5121 0.9688 0.3432
H -1.2818 1.3832 2.9855
C -0.9371 0.9175 2.0731
C 0.0038 -0.1744 -0.2729
H 0.2459 -0.0912 -2.4030
C 0.5502 -0.7251 -1.5718
C -1.5328 -0.2345 1.5798

Structure: N#CCc1cccnc1[N+](=O)[O-]

19
C6H9N3O
H -1.5928 -3.5918 -1.6646
O -0.5488 -1.0784 -2.1571
H 0.0630 -2.2690 0.6974
C -0.3850 -1.8931 -1.2697
C 0.2817 1.9275 0.7631
C -0.5383 -3.3762 -1.5028
H -0.1761 -3.9816 -0.6750
C 0.0060 0.9820 -0.2023
H 0.7504 1.6181 2.8054
H 1.3273 3.7854 0.9604
H -0.3898 3.8710 1.3599
H -0.2297 1.1350 -1.2370
C 0.1067 -0.2467 0.4821
H 0.1200 3.7385 -0.3212
N 0.4169 -0.0948 1.7618
H -0.0004 -3.6386 -2.4094
N -0.0671 -1.5459 0.0122
N 0.5171 1.2453 1.9051
C 0.3391 3.4134 0.6917

Structure: CC(=O)Nc1cc(C)[nH]n1

33
C10H15F2N3O2S
C 2.0090 -0.6759 1.2593
H -0.4329 -2.4170 -1.6808
H -2.1612 0.9590 -1.3361
H 0.7568 1.0669 0.9793
H -1.1899 -2.7168 0.4487
H 1.2419 -2.8658 -0.0870
S -2.0997 -0.0153 0.8694
H 2.3682 -0.6561 0.2287
H 1.2279 1.3476 -1.9423
H -0.8109 -2.1501 2.0634
C -0.7702 -1.3806 -1.7236
H 0.8743 -3.8159 1.3432
O 0.6136 3.6840 -0.2844
H -1.8430 -1.3465 -1.5234
O -0.0536 -0.5654 -0.8080
H -3.1827 1.7758 -0.1517
H -0.5698 -0.9780 -2.7121
C 0.5183 2.1474 -2.1457
C -1.1584 2.3949 -0.1540
C 0.9239 -2.7988 0.9561
N -1.1227 3.2317 0.9447
N 1.9548 -2.0699 1.6811
C -2.1951 1.3497 -0.3239
H 0.3370 0.1019 2.3851
C 0.6627 0.0453 1.3452
C -0.0713 2.7180 -0.8967
F 1.1378 3.1189 -2.8480
C -0.4104 -0.6985 0.5539
C -0.4599 -2.1509 1.0280
H 2.7444 -0.1549 1.8708
H 1.7591 -2.1124 2.6745
F -0.4754 1.6449 -2.9197
N -0.1226 3.9829 0.9062

Structure: COC1(SCc2nnoc2C(F)F)CCNCC1

38
C18H20
C -1.9042 -2.3902 0.8981
H -2.4513 0.7459 2.0693
C -0.9777 3.7891 1.8647
C 0.2606 3.3960 1.3686
H 2.1493 -0.4951 -2.5328
H -2.3434 -2.3054 -1.1992
H 2.0688 0.5994 0.8192
H -1.1739 4.8351 2.0555
C 1.8847 1.7370 -0.9989
C -0.2368 -2.5271 -0.8567
C 0.5377 2.0512 1.1212
C -1.6954 1.4949 1.8752
H 1.1923 -2.7339 2.2212
H -0.9174 -0.6848 -2.7918
H 2.8736 1.4486 -1.3600
H 1.1150 -2.9431 -2.4518
C 1.8588 1.6325 0.5363
C 0.7472 -2.6419 0.1241
C 0.1154 -2.5243 -2.3193
H 1.7830 -2.7406 -0.1748
C -0.4552 1.1061 1.3803
H 1.7259 2.7819 -1.2785
C 1.1119 -0.2124 -2.3677
C 0.4149 -2.6397 1.4757
C -0.9135 -2.5160 1.8670
C 0.0723 -1.1198 -2.9443
H -0.1912 1.1427 -1.4670
H 2.6557 2.2560 0.9454
C -1.9611 2.8383 2.1184
H -1.1741 -2.5148 2.9158
H -2.9403 -2.2944 1.1925
H -0.5766 -3.1723 -2.8603
H -2.9238 3.1424 2.5043
H 1.0237 4.1405 1.1763
C -1.5659 -2.3949 -0.4504
C 0.8461 0.8744 -1.6433
H 0.2212 -1.2204 -4.0222
H -0.2561 0.0593 1.1898

Structure: C(=C\CCc1ccccc1)/CCc1ccccc1

28
C14H11N3
C -4.3113 0.1754 2.5344
C 3.4312 -0.6945 -1.7032
C 2.6632 1.3362 -2.7541
H 4.6104 0.4479 -3.0604
C -2.3235 -0.2283 1.5112
C 2.1936 -0.8185 -1.0279
H 2.6757 -2.6550 0.0011
C -0.2844 -1.0044 0.2983
C -2.0081 1.1331 1.6193
C 0.7176 -1.9886 0.4954
H -2.7713 2.9969 2.3339
H 2.8540 2.1626 -3.4239
C -0.0526 0.0403 -0.5640
N -3.4819 -0.7067 1.9847
H -1.8184 -2.1173 1.1369
H 0.5210 -2.8052 1.1774
N -1.4991 -1.1766 0.9754
H -5.2427 -0.2275 2.9101
C 1.4562 1.2408 -2.1109
C -2.9574 1.9373 2.2144
H -1.0658 1.5345 1.2851
C 1.1914 0.1638 -1.2288
N -4.1320 1.4857 2.6753
H 4.1913 -1.4474 -1.5412
H -0.8263 0.7673 -0.7664
C 1.9165 -1.9001 -0.1557
C 3.6629 0.3601 -2.5483
H 0.6897 1.9884 -2.2683

Structure: c1ccc2cc(Nc3ccncn3)ccc2c1